## Calculated conformers (isolated molecules, atoms numbered as in the SMILES, hydrogens last, ±0.004 eV)

### C[C@@H](CCCc1ccccc1)C(N)=O

| conformer | shape | relative energy (eV) |
| --- | --- | --- |
| 1 | C1-C2-C3-C4 -69°; C2-C3-C4-C5 -58°; C3-C4-C5-C6 -50°; C4-C5-C6-C7 -63°; C1-C2-C12-N13 154° | 0.000 |
| 2 | C1-C2-C3-C4 -177°; C2-C3-C4-C5 -178°; C3-C4-C5-C6 -180°; C4-C5-C6-C7 -80°; C1-C2-C12-N13 111° | 0.009 |
| 3 | C1-C2-C3-C4 -175°; C2-C3-C4-C5 -166°; C3-C4-C5-C6 65°; C4-C5-C6-C7 68°; C1-C2-C12-N13 -90° | 0.016 |
| 4 | C1-C2-C3-C4 180°; C2-C3-C4-C5 61°; C3-C4-C5-C6 55°; C4-C5-C6-C7 -115°; C1-C2-C12-N13 112° | 0.022 |
| 5 | C1-C2-C3-C4 66°; C2-C3-C4-C5 169°; C3-C4-C5-C6 -64°; C4-C5-C6-C7 -70°; C1-C2-C12-N13 172° | 0.035 |

### C[C@@H](CCCc1ccccc1)Cc1ccccc1

| conformer | shape | relative energy (eV) |
| --- | --- | --- |
| 1 | C1-C2-C3-C4 -166°; C2-C3-C4-C5 -176°; C3-C4-C5-C6 71°; C4-C5-C6-C7 79°; C1-C2-C12-C13 -62° | 0.000 |
| 2 | C1-C2-C3-C4 66°; C2-C3-C4-C5 -179°; C3-C4-C5-C6 -61°; C4-C5-C6-C7 105°; C1-C2-C12-C13 -180° | 0.052 |
| 3 | C1-C2-C3-C4 -75°; C2-C3-C4-C5 -92°; C3-C4-C5-C6 59°; C4-C5-C6-C7 75°; C1-C2-C12-C13 60° | 0.061 |
| 4 | C1-C2-C3-C4 -179°; C2-C3-C4-C5 56°; C3-C4-C5-C6 176°; C4-C5-C6-C7 86°; C1-C2-C12-C13 61° | 0.069 |
| 5 | C1-C2-C3-C4 -58°; C2-C3-C4-C5 -58°; C3-C4-C5-C6 -174°; C4-C5-C6-C7 -88°; C1-C2-C12-C13 64° | 0.070 |

### C[C@@H](CCCl)C(=O)O

| conformer | shape | relative energy (eV) |
| --- | --- | --- |
| 1 | C1-C2-C3-C4 -175°; C2-C3-C4-Cl5 63°; C1-C2-C6-O7 -103°; C2-C6-O8-H17 -178° | 0.000 |
| 2 | C1-C2-C3-C4 -57°; C2-C3-C4-Cl5 -58°; C1-C2-C6-O7 -107°; C2-C6-O8-H17 -178° | 0.042 |
| 3 | C1-C2-C3-C4 -174°; C2-C3-C4-Cl5 177°; C1-C2-C6-O7 -100°; C2-C6-O8-H17 -177° | 0.046 |
| 4 | C1-C2-C3-C4 -57°; C2-C3-C4-Cl5 -59°; C1-C2-C6-O7 -13°; C2-C6-O8-H17 179° | 0.047 |
| 5 | C1-C2-C3-C4 -178°; C2-C3-C4-Cl5 65°; C1-C2-C6-O7 99°; C2-C6-O8-H17 177° | 0.067 |

### C[C@@H](CCCl)C1CC1

| conformer | shape | relative energy (eV) |
| --- | --- | --- |
| 1 | C1-C2-C3-C4 -177°; C2-C3-C4-Cl5 64°; C1-C2-C6-C7 148° | 0.000 |
| 2 | C1-C2-C3-C4 -58°; C2-C3-C4-Cl5 -61°; C1-C2-C6-C7 153° | 0.022 |
| 3 | C1-C2-C3-C4 -175°; C2-C3-C4-Cl5 178°; C1-C2-C6-C7 147° | 0.035 |
| 4 | C1-C2-C3-C4 63°; C2-C3-C4-Cl5 179°; C1-C2-C6-C7 156° | 0.075 |
| 5 | C1-C2-C3-C4 178°; C2-C3-C4-Cl5 60°; C1-C2-C6-C7 20° | 0.083 |